# Effects of one substituent, calculated (gas phase, 298.15 K, machine-learned potential, ±0.5 kcal/mol)

## Bond dissociation enthalpy

| substituent | molecule | product | bond dissociation enthalpy (kcal/mol) |
| --- | --- | --- | --- |
| acetamido | CC(=O)NCCCF | CC(=O)NC[CH]CF + [H] | 101.2 |
| methoxy | COCCCF | COC[CH]CF + [H] | 101.7 |
| acetyl | CC(=O)CCCF | CC(=O)C[CH]CF + [H] | 100.9 |
| isopropyl | CC(C)CCCF | CC(C)C[CH]CF + [H] | 99.4 |
| H | CCCF | C[CH]CF + [H] | 99.7 |
| ethynyl | C#CCCCF | C#CC[CH]CF + [H] | 101.6 |
| fluoro | FCCCF | FC[CH]CF + [H] | 102.0 |
| trifluoromethyl | FCCCC(F)(F)F | FC[CH]CC(F)(F)F + [H] | 101.0 |

## Proton affinity

| substituent | molecule | product | proton affinity (kcal/mol) |
| --- | --- | --- | --- |
| cyclopropyl | O=C(O)c1csc(C2CC2)n1 | O=C(O)c1csc(C2CC2)[nH+]1 | 219.9 |
| phenyl | O=C(O)c1csc(-c2ccccc2)n1 | O=C(O)c1csc(-c2ccccc2)[nH+]1 | 220.7 |
| acetyl | CC(=O)c1nc(C(=O)O)cs1 | CC(=O)c1[nH+]c(C(=O)O)cs1 | 211.0 |
| cyano | N#Cc1nc(C(=O)O)cs1 | N#Cc1[nH+]c(C(=O)O)cs1 | 200.6 |
| acetamido | CC(=O)Nc1nc(C(=O)O)cs1 | CC(=O)Nc1[nH+]c(C(=O)O)cs1 | 219.6 |
| methoxycarbonyl | COC(=O)c1nc(C(=O)O)cs1 | COC(=O)c1[nH+]c(C(=O)O)cs1 | 214.4 |
| amino | Nc1nc(C(=O)O)cs1 | Nc1[nH+]c(C(=O)O)cs1 | 220.3 |
| carbamoyl | NC(=O)c1nc(C(=O)O)cs1 | NC(=O)c1[nH+]c(C(=O)O)cs1 | 209.9 |

| substituent | molecule | product | proton affinity (kcal/mol) |
| --- | --- | --- | --- |
| methoxy | COC(N)(C#N)CN | COC(N)(C#[NH+])CN | 193.3 |
| dimethylamino | CN(C)C(N)(C#N)CN | CN(C)C(N)(C#[NH+])CN | 196.6 |
| phenoxy | N#CC(N)(CN)Oc1ccccc1 | [NH+]#CC(N)(CN)Oc1ccccc1 | 193.2 |
| silyl | N#CC(N)([SiH3])CN | [NH+]#CC(N)([SiH3])CN | 196.2 |
| methyl | CC(N)(C#N)CN | CC(N)(C#[NH+])CN | 195.6 |
| H | N#CC(N)CN | [NH+]#CC(N)CN | 193.1 |